**Geometry (calculated, gas phase, Å, at the energy minimum)**

24
C10H13F
H -1.8831 -0.3459 2.1459
H -0.5078 -0.4166 3.2559
H -1.6985 -1.2956 -3.1268
H -0.2165 2.0183 0.2265
H 1.7927 -0.4442 2.3959
H 2.2077 -0.3502 -0.6391
H 2.4274 -1.7796 0.3652
C 1.4985 -0.1195 1.3952
C -1.4238 0.7665 -2.6489
C 0.0443 -0.5382 1.1633
H 1.5584 0.9723 1.3967
H -0.8385 -2.0552 -0.9186
C -1.3711 -0.5867 -2.3811
H -0.8331 1.0554 2.3421
C -0.8502 -0.0340 2.2942
C -0.8890 -0.9973 -1.1408
H 0.0120 -1.6319 1.1634
C -1.0137 1.7143 -1.7282
F -1.8862 1.1785 -3.8426
H 3.4865 -0.3867 0.5742
C 2.4615 -0.6894 0.3647
C -0.5383 1.2807 -0.4970
H -1.0704 2.7634 -1.9781
C -0.4686 -0.0784 -0.1821
SMILES: CC[C@@H](C)c1ccc(F)cc1

13
C5H3N5
C 0.0835 0.5809 -0.3491
C -0.8359 1.5298 0.1603
H 2.4157 -1.9255 -1.6280
N 0.9411 -1.6335 -0.2313
N -1.6492 1.2286 1.1383
N -0.7537 -1.0078 1.2463
C 1.7081 -1.2229 -1.2113
H -2.2299 -0.2701 2.4439
N 0.9192 0.9201 -1.3639
C -1.5528 -0.0443 1.6314
N 1.7384 0.0141 -1.7991
H -0.8707 2.5249 -0.2665
C 0.0863 -0.6944 0.2291
SMILES: c1ncc2nncnc2n1

33
C10H17ClFNO3
C 0.6234 -0.1909 1.8120
H -2.0864 -2.1052 1.7809
C -0.0111 -2.6231 2.0365
C -1.2314 -2.3786 1.1590
H 1.9249 0.9598 -4.2539
H 0.5930 3.0453 -0.0998
H -0.2070 -3.4122 2.7628
O -1.5847 3.0429 -0.6062
O 0.5359 0.4608 -1.2891
C 0.3776 -1.3429 2.7642
F 1.7920 -0.4596 1.0875
H 0.8229 -2.9561 1.4149
C 0.9649 1.2832 -2.3646
H 1.2860 -1.4782 3.3517
H -1.8070 -1.0827 -0.4938
H 1.5905 1.8671 0.4985
H -2.4155 3.2932 -1.0313
N 0.6310 2.1682 0.3949
H -0.1276 -1.5894 -0.5035
H -0.4158 -1.0489 3.4525
H 1.7115 2.0015 -2.0162
H 0.7926 -0.3161 -3.7830
C 1.5498 0.3734 -3.4165
C -1.4324 1.7282 -0.8429
C -0.9475 -1.2783 0.1437
O -2.2024 1.0911 -1.5067
Cl -1.8655 0.6936 1.7899
C -0.1342 1.1382 -0.2447
H -1.5035 -3.2875 0.6220
H 2.3723 -0.2032 -2.9983
H 0.1164 1.8432 -2.7727
C -0.5079 0.0277 0.7970
H 0.7953 0.7354 2.3551
SMILES: CCO[C@@](N)(C(=O)O)[C@@]1(Cl)CCCC[C@H]1F

33
C10H17ClFNO3
H 1.5715 -2.9433 -1.4818
C 2.6816 2.1411 2.2195
Cl -0.8555 -1.5318 1.5614
H -2.6235 -2.2295 -2.0984
H 0.4675 -3.2701 -0.1582
H 0.6551 2.8506 2.0146
H 1.0964 -0.5370 -1.3745
H -1.1304 1.1030 2.3225
N -1.3629 1.3855 1.3789
C -0.4665 -0.5970 0.0639
C -1.8042 -2.2087 -1.3802
H 2.5020 1.5975 3.1446
C 0.6423 -2.6168 -1.0145
O -1.0204 2.9266 -0.6120
C 0.8164 -1.1785 -0.5383
C 1.4005 2.2967 1.4405
H -2.2403 0.9354 1.1443
C -0.2801 1.8330 -0.7555
H 3.4176 1.5952 1.6331
H -2.0963 -2.8084 -0.5181
H -1.4176 2.8416 0.2827
O 0.9224 0.9788 1.1585
H 3.0888 3.1209 2.4634
C -0.5149 -2.7432 -1.9974
F -2.8002 -0.2801 -0.4174
H 1.5798 2.8296 0.5031
H 1.6033 -1.1047 0.2074
H -0.6534 -3.7815 -2.2971
O 0.3817 1.6171 -1.7346
H -0.2859 -2.1763 -2.9041
C -0.3064 0.8939 0.4968
C -1.6025 -0.7792 -0.9427
H -1.3658 -0.1602 -1.8104
SMILES: CCO[C@@](N)(C(=O)O)[C@]1(Cl)CCCC[C@H]1F